Enthalpies of homolysis of CS(=O)(=O)c1cccc(OCBr)c1 (computed, isolated molecules, 298.15 K, ±2 kJ/mol)

| bond | radicals formed | enthalpy of homolysis (kJ/mol) |
| --- | --- | --- |
| C-Br | [CH2]Oc1cccc(S(C)(=O)=O)c1 + [Br] | 287 |
| C-O | CS(=O)(=O)c1cccc([O])c1 + [CH2]Br | 288 |
| C-S | [CH3] + O=[S](=O)c1cccc(OCBr)c1 | 303 |
| C-S | C[S](=O)=O + BrCOc1c[c]ccc1 | 348 |
| C-H | CS(=O)(=O)c1cccc(O[CH]Br)c1 + [H] | 409 |
| C-O | CS(=O)(=O)c1c[c]ccc1 + [O]CBr | 422 |
| C-H | [CH2]S(=O)(=O)c1cccc(OCBr)c1 + [H] | 437 |
| C-H | CS(=O)(=O)c1c[c]cc(OCBr)c1 + [H] | 474 |
| C-H | CS(=O)(=O)c1cc[c]c(OCBr)c1 + [H] | 476 |
| C-H | CS(=O)(=O)c1[c]c(OCBr)ccc1 + [H] | 477 |
| C-H | CS(=O)(=O)c1[c]ccc(OCBr)c1 + [H] | 484 |